# Bond strengths of COC(=O)C1CCC(C(C)=O)CC1 (calculated, gas phase, 298.15 K, from a machine-learned potential, ±2 kJ/mol)

bond	radicals formed	bond dissociation enthalpy (kJ/mol)
C-O	methoxy radical (C[O]) + CC(=O)C1CCC([C]=O)CC1	420
C-H	COC(=O)C1[CH]CC(C(C)=O)CC1 + hydrogen atom ([H])	417
C-H	COC(=O)C1C[CH]C(C(C)=O)CC1 + hydrogen atom ([H])	417
C-H	[CH2]OC(=O)C1CCC(C(C)=O)CC1 + hydrogen atom ([H])	416
C-H	[CH2]C(=O)C1CCC(C(=O)OC)CC1 + hydrogen atom ([H])	402
C-C	CO[C]=O + CC(=O)C1CC[CH]CC1	389
C-H	COC(=O)[C]1CCC(C(C)=O)CC1 + hydrogen atom ([H])	383
C-H	COC(=O)C1CC[C](C(C)=O)CC1 + hydrogen atom ([H])	373
C-O	methyl radical ([CH3]) + CC(=O)C1CCC(C([O])=O)CC1	367
C-C	COC(=O)C1CCC([C]=O)CC1 + methyl radical ([CH3])	352
C-C	COC(=O)C1CC[CH]CC1 + acetyl radical (C[C]=O)	345